Proton affinities (calculated, isolated molecules, 298.15 K, from a machine-learned potential, ±0.6 kcal/mol)

CSCC(=O)Nc1cccc(CO)c1:

ion formed,atom,proton affinity (kcal/mol)
CSCC(=[OH+])Nc1cccc(CO)c1,O,214.9
CSCC(=O)Nc1cccc(C[OH2+])c1,O,195.2

N#Cc1ccc2cc(C=O)oc2c1:

ion formed,atom,proton affinity (kcal/mol)
N#Cc1ccc2cc(C=[OH+])oc2c1,O,196.8
[NH+]#Cc1ccc2cc(C=O)oc2c1,N,193.4